Reaction enthalpies from bond strengths, calculated (isolated molecules, 298.15 K, bond dissociation enthalpies in kcal/mol, ±0.6 kcal/mol)

CC(=O)Oc1cc(Cl)nc(C(=O)O)n1 + ammonia, N -> Nc1cc(Cl)nc(C(=O)O)n1 + acetic acid, CC(=O)O
Broken: C-O in CC(=O)Oc1cc(Cl)nc(C(=O)O)n1 99.3, N-H in ammonia, N 107.2
Formed: C-N in Nc1cc(Cl)nc(C(=O)O)n1 111.1, O-H in acetic acid, CC(=O)O 109.3
ΔH = 206.5 - 220.4 = -13.9 kcal/mol